## Reaction thermochemistry, calculated (gas phase, 298.15 K, ±0.8 kcal/mol)

reaction: type; reaction enthalpy (kcal/mol); Gibbs energy of reaction (kcal/mol)
O=C(CCl)Nc1cccc(Cl)c1 + methane, C -> chloroethane, CCCl + O=CNc1cccc(Cl)c1: exchange of groups with methane; 6.8; 4.8
O=C(CCl)Nc1cccc(Cl)c1 + nitric acid, O[N+](=O)[O-] -> O=C(CCl)Nc1cccc(Cl)c1[N+](=O)[O-] + water, O: nitration of the aromatic ring with nitric acid; -22.4; -20.6